Bond dissociation enthalpy by substituent, computed (gas phase, 298.15 K, machine-learned potential, ±0.5 kcal/mol)

substituent: molecule; product; bond dissociation enthalpy (kcal/mol)
dimethylamino: CN(C)c1cnc(C=O)nc1; CN(C)c1[c]nc(C=O)nc1 + [H]; 103.7
carbamoyl: NC(=O)c1cnc(C=O)nc1; NC(=O)c1[c]nc(C=O)nc1 + [H]; 104.3
methoxy: COc1cnc(C=O)nc1; COc1[c]nc(C=O)nc1 + [H]; 105.0
acetamido: CC(=O)Nc1cnc(C=O)nc1; CC(=O)Nc1[c]nc(C=O)nc1 + [H]; 105.1
hydroxy: O=Cc1ncc(O)cn1; O=Cc1n[c]c(O)cn1 + [H]; 105.4
tert-butyl: CC(C)(C)c1cnc(C=O)nc1; CC(C)(C)c1[c]nc(C=O)nc1 + [H]; 105.5
amino: Nc1cnc(C=O)nc1; Nc1[c]nc(C=O)nc1 + [H]; 105.6
methylthio: CSc1cnc(C=O)nc1; CSc1[c]nc(C=O)nc1 + [H]; 105.6
acetyl: CC(=O)c1cnc(C=O)nc1; CC(=O)c1[c]nc(C=O)nc1 + [H]; 105.8
hydroxymethyl: O=Cc1ncc(CO)cn1; O=Cc1n[c]c(CO)cn1 + [H]; 105.8
cyclopropyl: O=Cc1ncc(C2CC2)cn1; O=Cc1n[c]c(C2CC2)cn1 + [H]; 105.9
isopropyl: CC(C)c1cnc(C=O)nc1; CC(C)c1[c]nc(C=O)nc1 + [H]; 106.1
aminomethyl: NCc1cnc(C=O)nc1; NCc1[c]nc(C=O)nc1 + [H]; 106.1
ethyl: CCc1cnc(C=O)nc1; CCc1[c]nc(C=O)nc1 + [H]; 106.2
methyl: Cc1cnc(C=O)nc1; Cc1[c]nc(C=O)nc1 + [H]; 106.2
phenyl: O=Cc1ncc(-c2ccccc2)cn1; O=Cc1n[c]c(-c2ccccc2)cn1 + [H]; 106.2
benzyl: O=Cc1ncc(Cc2ccccc2)cn1; O=Cc1n[c]c(Cc2ccccc2)cn1 + [H]; 106.6
vinyl: C=Cc1cnc(C=O)nc1; C=Cc1[c]nc(C=O)nc1 + [H]; 106.7
formyl: O=Cc1cnc(C=O)nc1; O=Cc1[c]nc(C=O)nc1 + [H]; 106.8
H: O=Cc1ncccn1; O=Cc1n[c]ccn1 + [H]; 106.9
acetoxy: CC(=O)Oc1cnc(C=O)nc1; CC(=O)Oc1[c]nc(C=O)nc1 + [H]; 107.4
mercapto: O=Cc1ncc(S)cn1; O=Cc1n[c]c(S)cn1 + [H]; 107.4
fluoro: O=Cc1ncc(F)cn1; O=Cc1n[c]c(F)cn1 + [H]; 107.6
trifluoromethyl: O=Cc1ncc(C(F)(F)F)cn1; O=Cc1n[c]c(C(F)(F)F)cn1 + [H]; 107.7
ethynyl: C#Cc1cnc(C=O)nc1; C#Cc1[c]nc(C=O)nc1 + [H]; 107.8
methoxycarbonyl: COC(=O)c1cnc(C=O)nc1; COC(=O)c1[c]nc(C=O)nc1 + [H]; 107.9
methylsulfonyl: CS(=O)(=O)c1cnc(C=O)nc1; CS(=O)(=O)c1[c]nc(C=O)nc1 + [H]; 107.9
bromo: O=Cc1ncc(Br)cn1; O=Cc1n[c]c(Br)cn1 + [H]; 108.0
carboxy: O=Cc1ncc(C(=O)O)cn1; O=Cc1n[c]c(C(=O)O)cn1 + [H]; 108.0
chloro: O=Cc1ncc(Cl)cn1; O=Cc1n[c]c(Cl)cn1 + [H]; 108.1
cyano: N#Cc1cnc(C=O)nc1; N#Cc1[c]nc(C=O)nc1 + [H]; 108.2
nitro: O=Cc1ncc([N+](=O)[O-])cn1; O=Cc1n[c]c([N+](=O)[O-])cn1 + [H]; 109.2